# Calculated deprotonation enthalpies of Cc1ccc(CC(=O)OC(=O)CC(F)F)cc1 (isolated molecules, 298.15 K, machine-learned potential, ±0.03 eV)

ion formed: atom | deprotonation enthalpy (eV)
- Cc1ccc([CH-]C(=O)OC(=O)CC(F)F)cc1: C | 14.506
- Cc1ccc(CC(=O)OC(=O)[CH-]C(F)F)cc1: C | 14.663